## Conformers, calculated (isolated molecules, atoms numbered as in the SMILES, hydrogens last, machine-learned potential, ±0.4 kJ/mol)

### c1cc2c(c(Cc3ccc4cnncc4c3)c1)CCCCC2

| conformer | shape | ΔE (kJ/mol) |
| --- | --- | --- |
| 1 | C4-C5-C6-C7 68°; C5-C6-C7-C8 -146° | 0.0 |
| 2 | C4-C5-C6-C7 -75°; C5-C6-C7-C8 162° | 2.3 |
| 3 | C4-C5-C6-C7 -70°; C5-C6-C7-C8 -37° | 3.4 |
| 4 | C4-C5-C6-C7 -65°; C5-C6-C7-C8 143° | 7.0 |
| 5 | C4-C5-C6-C7 174°; C5-C6-C7-C8 -81° | 8.8 |

### c1cc2c(c(Cc3ccoc3)c1)CCCC2

| conformer | shape | ΔE (kJ/mol) |
| --- | --- | --- |
| 1 | C4-C5-C6-C7 -80°; C5-C6-C7-C8 173° | 0.0 |
| 2 | C4-C5-C6-C7 69°; C5-C6-C7-C8 44° | 1.7 |
| 3 | C4-C5-C6-C7 -79°; C5-C6-C7-C8 -44° | 1.8 |
| 4 | C4-C5-C6-C7 94°; C5-C6-C7-C8 -44° | 5.8 |

### c1cc2c(c(/N=N/c3cncc4ccccc34)c1)CCCC2

| conformer | shape | ΔE (kJ/mol) |
| --- | --- | --- |
| 1 | C4-C5-N6-N7 -167°; N6-N7-C8-C9 28° | 0.0 |
| 2 | C4-C5-N6-N7 162°; N6-N7-C8-C9 -31° | 0.2 |
| 3 | C4-C5-N6-N7 -32°; N6-N7-C8-C9 -29° | 8.6 |

### c1cc2c(c(N[C@H]3CC[C@]45CNCC[C@H]4CCC[C@H]5C3)c1)CCC2

| conformer | shape | ΔE (kJ/mol) |
| --- | --- | --- |
| 1 | C4-C5-N6-C7 167°; C5-N6-C7-C8 88°; N6 on C7 equatorial; C11 on C10 axial; C15 on C10 equatorial; C18 on C19 equatorial; C9 on C10 axial; C19 on C10 equatorial; C16 on C15 axial; C9 on C10 equatorial; C11 on C10 axial; C14 on C15 equatorial; C20 on C19 equatorial | 0.0 |
| 2 | C4-C5-N6-C7 -54°; C5-N6-C7-C8 -172°; N6 on C7 equatorial; C11 on C10 axial; C15 on C10 equatorial; C18 on C19 equatorial; C9 on C10 axial; C19 on C10 equatorial; C16 on C15 axial; C9 on C10 equatorial; C11 on C10 axial; C14 on C15 equatorial; C20 on C19 equatorial | 2.3 |
| 3 | C4-C5-N6-C7 -92°; C5-N6-C7-C8 163°; N6 on C7 equatorial; C11 on C10 axial; C15 on C10 equatorial; C18 on C19 equatorial; C9 on C10 axial; C19 on C10 equatorial; C16 on C15 axial; C9 on C10 equatorial; C11 on C10 axial; C14 on C15 equatorial; C20 on C19 equatorial | 11.9 |
| 4 | C4-C5-N6-C7 -98°; C5-N6-C7-C8 70°; N6 on C7 equatorial; C11 on C10 axial; C15 on C10 equatorial; C18 on C19 equatorial; C9 on C10 axial; C19 on C10 equatorial; C16 on C15 axial; C9 on C10 equatorial; C11 on C10 axial; C14 on C15 equatorial; C20 on C19 equatorial | 13.3 |
| 5 | C4-C5-N6-C7 112°; C5-N6-C7-C8 80°; N6 on C7 equatorial; C11 on C10 axial; C15 on C10 equatorial; C18 on C19 equatorial; C9 on C10 axial; C19 on C10 equatorial; C16 on C15 axial; C9 on C10 equatorial; C11 on C10 axial; C14 on C15 equatorial; C20 on C19 equatorial | 14.3 |

### c1cc2c(c(N[C@H]3CC[C@]45CNCC[C@H]4CCC[C@@H]5C3)c1)CCC2

| conformer | shape | ΔE (kJ/mol) |
| --- | --- | --- |
| 1 | C4-C5-N6-C7 54°; C5-N6-C7-C8 47° | 0.0 |
| 2 | C4-C5-N6-C7 -36°; C5-N6-C7-C8 -176° | 0.5 |
| 3 | C4-C5-N6-C7 -165°; C5-N6-C7-C8 157° | 1.2 |
| 4 | C4-C5-N6-C7 160°; C5-N6-C7-C8 173° | 6.7 |
| 5 | C4-C5-N6-C7 95°; C5-N6-C7-C8 -67° | 12.0 |

### c1cc2c(c(N[C@H]3CC[C@]45CNCC[C@@H]4CCC[C@@H]5C3)c1)CCC2

| conformer | shape | ΔE (kJ/mol) |
| --- | --- | --- |
| 1 | C4-C5-N6-C7 161°; C5-N6-C7-C8 172°; N6 on C7 equatorial; C11 on C10 axial; C15 on C10 equatorial; C18 on C19 axial; C9 on C10 axial; C19 on C10 equatorial; C16 on C15 equatorial; C9 on C10 axial; C11 on C10 equatorial; C14 on C15 equatorial; C20 on C19 equatorial | 0.0 |
| 2 | C4-C5-N6-C7 119°; C5-N6-C7-C8 -43°; N6 on C7 equatorial; C11 on C10 axial; C15 on C10 equatorial; C18 on C19 axial; C9 on C10 axial; C19 on C10 equatorial; C16 on C15 equatorial; C9 on C10 axial; C11 on C10 equatorial; C14 on C15 equatorial; C20 on C19 equatorial | 19.0 |
| 3 | C4-C5-N6-C7 -166°; C5-N6-C7-C8 151° | 23.9 |
| 4 | C4-C5-N6-C7 168°; C5-N6-C7-C8 83° | 32.3 |